**Calculated bond strengths (isolated molecules, 298.15 K, some bonds left out, machine-learned potential, ±2 kJ/mol)**

O=C(NC(F)Br)c1ccccc1

bond  radicals formed                              bond dissociation enthalpy (kJ/mol)
C-N   O=[C]c1ccccc1 + [NH]C(F)Br                   392.4
C-N   [NH]C(=O)c1ccccc1 + F[CH]Br                  409.6
C-F   O=C(N[CH]Br)c1ccccc1 + fluorine atom, [F]    456.2
C-Br  O=C(N[CH]F)c1ccccc1 + bromine atom, [Br]     282.2
C-C   O=[C]NC(F)Br + phenyl radical, [c]1ccccc1    430.6
N-H   O=C([N]C(F)Br)c1ccccc1 + hydrogen atom, [H]  444.3
C-H   O=C(N[C](F)Br)c1ccccc1 + hydrogen atom, [H]  419.0
C-H   O=C(NC(F)Br)c1[c]cccc1 + hydrogen atom, [H]  464.0
C-H   O=C(NC(F)Br)c1c[c]ccc1 + hydrogen atom, [H]  473.4
C-H   O=C(NC(F)Br)c1cc[c]cc1 + hydrogen atom, [H]  473.1

CCCC(O)CC1CC1

bond  radicals formed                           bond dissociation enthalpy (kJ/mol)
C-C   methyl radical, [CH3] + [CH2]CC(O)CC1CC1  374.2
C-C   ethyl radical, [CH2]C + [CH2]C(O)CC1CC1   375.5
C-C   [CH2]CC + O[CH]CC1CC1                     361.3
C-O   CCC[CH]CC1CC1 + hydroxyl radical, [OH]    404.4
C-C   CCC[CH]O + [CH2]C1CC1                     354.2
C-C   [CH2]C(O)CCC + [CH]1CC1                   417.0
C-H   [CH2]CCC(O)CC1CC1 + hydrogen atom, [H]    424.0
C-H   C[CH]CC(O)CC1CC1 + hydrogen atom, [H]     415.5
C-H   CC[CH]C(O)CC1CC1 + hydrogen atom, [H]     421.4
C-H   CCC[C](O)CC1CC1 + hydrogen atom, [H]      398.6
O-H   CCCC([O])CC1CC1 + hydrogen atom, [H]      448.0
C-H   CCCC(O)[CH]C1CC1 + hydrogen atom, [H]     411.8
C-H   CCCC(O)C[C]1CC1 + hydrogen atom, [H]      443.6
C-H   CCCC(O)CC1[CH]C1 + hydrogen atom, [H]     457.0

C=CCNC=CCF

bond  radicals formed                      bond dissociation enthalpy (kJ/mol)
C-C   vinyl radical, [CH]=C + [CH2]NC=CCF  384.7
C-N   allyl radical, [CH2]C=C + [NH]C=CCF  239.5
C-N   C=CC[NH] + [CH]=CCF                  426.4
C-C   [CH]=CNCC=C + [CH2]F                 437.2
C-F   [CH2]C=CNCC=C + fluorine atom, [F]   402.0
C-H   [CH]=CCNC=CCF + hydrogen atom, [H]   464.8
C-H   C=[C]CNC=CCF + hydrogen atom, [H]    455.3
C-H   C=C[CH]NC=CCF + hydrogen atom, [H]   325.4
N-H   C=CC[N]C=CCF + hydrogen atom, [H]    361.5
C-H   C=CCN[C]=CCF + hydrogen atom, [H]    451.9
C-H   C=CCNC=[C]CF + hydrogen atom, [H]    466.7
C-H   C=CCNC=C[CH]F + hydrogen atom, [H]   348.9

C=Cc1ccccc1SC

bond  radicals formed                         bond dissociation enthalpy (kJ/mol)
C-C   vinyl radical, [CH]=C + CSc1[c]cccc1    479.1
C-S   C=Cc1[c]cccc1 + C[S]                    355.5
C-S   C=Cc1ccccc1[S] + methyl radical, [CH3]  279.4
C-H   [CH]=Cc1ccccc1SC + hydrogen atom, [H]   464.2
C-H   C=[C]c1ccccc1SC + hydrogen atom, [H]    429.4
C-H   C=Cc1[c]cccc1SC + hydrogen atom, [H]    469.0
C-H   C=Cc1c[c]ccc1SC + hydrogen atom, [H]    471.9
C-H   C=Cc1cc[c]cc1SC + hydrogen atom, [H]    470.8
C-H   C=Cc1ccc[c]c1SC + hydrogen atom, [H]    466.8
C-H   [CH2]Sc1ccccc1C=C + hydrogen atom, [H]  395.6

FC(F)(F)c1cnno1

bond  radicals formed                         bond dissociation enthalpy (kJ/mol)
C-F   fluorine atom, [F] + F[C](F)c1cnno1     491.7
C-H   FC(F)(F)c1[c]nno1 + hydrogen atom, [H]  515.9

CC(=O)CCc1cccc(NC(C)=O)c1

bond  radicals formed                                     bond dissociation enthalpy (kJ/mol)
C-C   methyl radical, [CH3] + CC(=O)Nc1cccc(CC[C]=O)c1    356.0
C-C   acetyl radical, C[C]=O + [CH2]Cc1cccc(NC(C)=O)c1    356.4
C-C   [CH2]C(C)=O + [CH2]c1cccc(NC(C)=O)c1                306.7
C-C   [CH2]CC(C)=O + CC(=O)Nc1c[c]ccc1                    434.6
C-N   CC(=O)CCc1c[c]ccc1 + CC([NH])=O                     461.2
C-N   CC(=O)CCc1cccc([NH])c1 + acetyl radical, C[C]=O     349.0
C-C   CC(=O)CCc1cccc(N[C]=O)c1 + methyl radical, [CH3]    367.1
C-H   [CH2]C(=O)CCc1cccc(NC(C)=O)c1 + hydrogen atom, [H]  403.7
C-H   CC(=O)[CH]Cc1cccc(NC(C)=O)c1 + hydrogen atom, [H]   384.5
C-H   CC(=O)C[CH]c1cccc(NC(C)=O)c1 + hydrogen atom, [H]   369.4
C-H   CC(=O)CCc1[c]ccc(NC(C)=O)c1 + hydrogen atom, [H]    472.9
C-H   CC(=O)CCc1c[c]cc(NC(C)=O)c1 + hydrogen atom, [H]    470.4
C-H   CC(=O)CCc1cc[c]c(NC(C)=O)c1 + hydrogen atom, [H]    474.5
N-H   CC(=O)CCc1cccc([N]C(C)=O)c1 + hydrogen atom, [H]    401.6
C-H   [CH2]C(=O)Nc1cccc(CCC(C)=O)c1 + hydrogen atom, [H]  412.6
C-H   CC(=O)CCc1[c]c(NC(C)=O)ccc1 + hydrogen atom, [H]    475.7